Heats of reaction (computed, isolated molecules, 298.15 K, machine-learned potential, ±0.5 kcal/mol)

reaction: ΔH (kcal/mol)
- dihydroxyborylcyclobutane, OB(O)C1CCC1 + chlorine, ClCl ⇌ OB(O)C1CCC1Cl + hydrogen chloride, Cl: -34.4
- CC(=O)C=CS + methane, C ⇌ ethane, CC + O=CC=CS: 9.9
- CC(=O)CCSC(C)=O + chlorine, ClCl ⇌ CC(=O)SCCC(=O)CCl + hydrogen chloride, Cl: -24.2
- CSCSCO + chlorine, ClCl ⇌ CSCSC(O)Cl + hydrogen chloride, Cl: -30.0